# Reaction enthalpies from bond strengths (computed, isolated molecules, 298.15 K, bond dissociation enthalpies in kcal/mol, ±0.6 kcal/mol)

CCCNC(=O)C(C)N + ClCl → CCl + CC(N)C(=O)NCCCl
Broken: C-C in CCCNC(=O)C(C)N 90.4, Cl-Cl in ClCl 57.8
Formed: C-Cl in CCl 83.6, C-Cl in CC(N)C(=O)NCCCl 86.4
ΔH = 148.2 - 170.0 = -21.8 kcal/mol

CCCNC(=O)C(N)C(C)(C)C + ClCl → CC(C)(C)C(N)C(=O)NCCl + CCCl
Broken: C-C in CCCNC(=O)C(N)C(C)(C)C 82.3, Cl-Cl in ClCl 57.8
Formed: C-Cl in CC(C)(C)C(N)C(=O)NCCl 78.3, C-Cl in CCCl 84.7
ΔH = 140.1 - 163.0 = -22.9 kcal/mol